Reaction thermochemistry, calculated (isolated molecules, 298.15 K, ±0.8 kcal/mol)

| reaction | type | ΔH (kcal/mol) |
| --- | --- | --- |
| CN(CC(C)(C)C)C(=O)C[N+](=O)[O-] + chlorine, ClCl = CN(C(=O)C[N+](=O)[O-])C(Cl)C(C)(C)C + hydrogen chloride, Cl | chlorination of a saturated carbon | -29.5 |
| CN(CC(C)(C)C)C(=O)C[N+](=O)[O-] + chlorine, ClCl = CC(C)(C)CN(CCl)C(=O)C[N+](=O)[O-] + hydrogen chloride, Cl | chlorination of a saturated carbon | -30.9 |
| CN(CC(C)(C)C)C(=O)C[N+](=O)[O-] + water, O = CNCC(C)(C)C + O=C(O)C[N+](=O)[O-] | hydrolysis of the C(=O)-N bond | 8.1 |
| CN(CC(C)(C)C)C(=O)C[N+](=O)[O-] + methane, C = CC[N+](=O)[O-] + CN(C=O)CC(C)(C)C | exchange of groups with methane | 1.0 |